# Tautomers (computed, isolated molecules, 298.15 K, ±0.014 to 0.03 eV)

tautomer A: tautomer B, ΔH (A to B) (eV), ΔG (A to B) (eV)
O=C1CC(Cl)CCN1F: OC1=CC(Cl)CCN1F, 0.580, 0.571
CC(=O)CC(C(=O)O)C(F)F: CC(=O)CC(=C(O)O)C(F)F, 0.753, 0.784
CC(=O)CC(C(=O)O)C(F)F: C=C(O)CC(C(=O)O)C(F)F, 0.593, 0.646
CC(=O)CC(C(=O)O)C(F)F: CC(O)=CC(=C(O)O)C(F)F, 1.246, 1.272
CC(=O)CC(C(=O)O)C(F)F: C=C(O)CC(=C(O)O)C(F)F, 1.377, 1.427
O=C1CC(=O)N(C2CCC2)C(=O)N1: O=c1cc(O)n(C2CCC2)c(=O)[nH]1, 0.475, 0.508
O=C1CC(=O)N(C2CCC2)C(=O)N1: O=c1cc(O)nc(O)n1C1CCC1, 0.677, 0.720
O=C1CC(=O)N(C2CCC2)C(=O)N1: O=C1CC(=O)N(C2CCC2)C(O)=N1, 0.823, 0.844
O=C1CC(=O)N(C2CCC2)C(=O)N1: O=c1cc(O)[nH]c(=O)n1C1CCC1, 0.414, 0.440
CCC1CCN(O)C(=O)C1: CCC1C=C(O)N(O)CC1, 0.990, 0.999
CCC(=O)N=[N+]=[N-]: CC=C(O)N=[N+]=[N-], 0.897, 0.891
CC(C)(C)CC(=O)OCCc1ccccc1: CC(C)(C)C=C(O)OCCc1ccccc1, 1.192, 1.162